## Acidities of CC(=O)OCC(O)CF (calculated, gas phase, 298.15 K, machine-learned potential, ±0.5 kcal/mol)

ion formed: atom | deprotonation enthalpy (kcal/mol)
[CH2-]C(=O)OCC(O)CF: C | 357.5
CC(=O)OCC([O-])CF: O | 363.7